**Calculated geometry (gas phase, Å, at the energy minimum)**

**C[Si](C)(C)[C@@H]1C(=O)NC(=O)[C@@H]1CC#N, C9H14N2O2Si**

28
C[Si](C)(C)[C@@H]1C(=O)NC(=O)[C@@H]1CC#N C9H14N2O2Si
C 1.12 0.26 1.80
Si 0.41 -0.97 0.59
C 1.61 -2.36 0.28
C -1.19 -1.70 1.23
C 0.15 -0.07 -1.09
C 1.50 0.47 -1.49
O 2.48 -0.13 -1.85
N 1.45 1.85 -1.33
C 0.20 2.34 -1.01
O -0.07 3.48 -0.72
C -0.76 1.17 -1.15
C -1.93 1.32 -0.18
C -3.01 0.38 -0.50
N -3.83 -0.37 -0.77
H 0.47 1.13 1.96
H 1.27 -0.21 2.77
H 2.09 0.63 1.46
H 1.19 -3.08 -0.43
H 1.80 -2.89 1.21
H 2.55 -2.00 -0.12
H -1.89 -0.97 1.63
H -1.71 -2.27 0.46
H -0.94 -2.39 2.05
H -0.15 -0.84 -1.80
H 2.27 2.44 -1.42
H -1.16 1.26 -2.16
H -1.62 1.18 0.85
H -2.31 2.34 -0.26

Rotational constants (GHz): 0.673, 0.631, 0.415

**C[Si](C)(C)[C@@H]1C(=O)NC(=O)[C@H]1CC#N, C9H14N2O2Si**

28
C[Si](C)(C)[C@@H]1C(=O)NC(=O)[C@H]1CC#N C9H14N2O2Si
C 0.53 -2.88 -0.10
Si 0.54 -1.10 -0.64
C -0.38 -0.87 -2.24
C 2.28 -0.44 -0.77
C -0.37 -0.06 0.68
C -1.82 -0.43 0.71
O -2.32 -1.49 0.99
N -2.55 0.68 0.30
C -1.79 1.82 0.11
O -2.21 2.90 -0.21
C -0.35 1.45 0.41
C 0.13 2.30 1.60
C 1.52 2.00 1.93
N 2.62 1.72 2.17
H -0.48 -3.21 0.09
H 1.12 -3.01 0.81
H 0.97 -3.51 -0.87
H -1.40 -1.27 -2.17
H -0.46 0.19 -2.52
H 0.13 -1.39 -3.05
H 2.79 -0.46 0.19
H 2.85 -1.05 -1.47
H 2.31 0.59 -1.14
H 0.08 -0.32 1.65
H -3.55 0.67 0.20
H 0.25 1.72 -0.46
H -0.48 2.10 2.47
H 0.04 3.36 1.35

Rotational constants (GHz): 0.668, 0.591, 0.411

**CC(C)(C)NC[C@@H]1[C@@H](C=O)[C@@H](C(=O)O)CN1C(F)F, C12H20F2N2O3**

39
CC(C)(C)NC[C@@H]1[C@@H](C=O)[C@@H](C(=O)O)CN1C(F)F C12H20F2N2O3
C -0.47 0.44 -3.73
C 0.20 -0.52 -2.75
C 1.60 -0.02 -2.42
C 0.30 -1.90 -3.38
N -0.57 -0.69 -1.51
C -0.75 0.48 -0.67
C 0.14 0.41 0.57
C -0.27 -0.73 1.52
C 0.95 -1.36 2.12
O 1.22 -1.35 3.30
C -1.15 -0.02 2.55
C -1.40 -0.75 3.84
O -1.40 -0.25 4.93
O -1.72 -2.04 3.62
C -0.45 1.32 2.75
N -0.01 1.64 1.38
C 1.05 2.55 1.31
F 1.24 2.93 0.02
F 2.25 2.00 1.69
H -1.47 0.07 -3.99
H 0.11 0.53 -4.65
H -0.58 1.44 -3.31
H 2.10 -0.71 -1.74
H 2.19 0.05 -3.33
H 1.58 0.97 -1.96
H 0.79 -2.60 -2.71
H -0.70 -2.29 -3.61
H 0.86 -1.86 -4.32
H -1.47 -1.08 -1.75
H -0.54 1.42 -1.19
H -1.79 0.54 -0.33
H 1.17 0.29 0.25
H -0.79 -1.50 0.96
H 1.63 -1.83 1.39
H -2.13 0.16 2.10
H -1.88 -2.43 4.49
H -1.10 2.09 3.14
H 0.40 1.18 3.43
H 0.87 3.42 1.93

Rotational constants (GHz): 0.530, 0.244, 0.199

**CC(C)(C)NC[C@@H]1[C@H](C=O)[C@@H](C(=O)O)CN1C(F)F, C12H20F2N2O3**

39
CC(C)(C)NC[C@@H]1[C@H](C=O)[C@@H](C(=O)O)CN1C(F)F C12H20F2N2O3
C 0.14 1.83 -2.91
C 0.22 2.04 -1.40
C -0.89 2.98 -0.94
C 1.58 2.64 -1.04
N 0.13 0.77 -0.66
C -1.01 -0.09 -0.94
C -0.96 -1.27 0.01
C -0.83 -0.85 1.50
C -1.14 0.61 1.76
O -2.25 1.06 1.61
C 0.60 -1.26 1.90
C 0.74 -1.54 3.37
O 0.97 -2.61 3.86
O 0.56 -0.42 4.10
C 0.86 -2.47 1.04
N 0.25 -2.09 -0.24
C 0.09 -3.18 -1.11
F -0.89 -4.06 -0.71
F -0.31 -2.75 -2.33
H -0.83 1.44 -3.21
H 0.91 1.14 -3.25
H 0.29 2.78 -3.43
H -1.87 2.59 -1.19
H -0.84 3.13 0.14
H -0.78 3.94 -1.43
H 1.65 2.79 0.04
H 2.39 1.98 -1.35
H 1.71 3.60 -1.54
H 0.97 0.23 -0.85
H -1.04 -0.46 -1.97
H -1.93 0.47 -0.75
H -1.86 -1.87 -0.12
H -1.55 -1.43 2.09
H -0.31 1.23 2.13
H 1.27 -0.44 1.63
H 0.64 -0.68 5.02
H 1.92 -2.69 0.90
H 0.38 -3.35 1.49
H 1.01 -3.74 -1.21

Rotational constants (GHz): 0.415, 0.305, 0.213

**CC(C)(C)NC[C@@H]1[C@H](C=O)[C@H](C(=O)O)CN1C(F)F, C12H20F2N2O3**

39
CC(C)(C)NC[C@@H]1[C@H](C=O)[C@H](C(=O)O)CN1C(F)F C12H20F2N2O3
C -0.09 -1.51 -2.93
C 1.02 -0.72 -2.25
C 1.26 0.57 -3.01
C 2.31 -1.55 -2.23
N 0.59 -0.32 -0.90
C 0.40 -1.38 0.08
C -0.14 -0.76 1.36
C -1.59 -0.20 1.24
C -2.04 0.02 -0.19
O -2.58 -0.85 -0.83
C -1.53 1.09 2.06
C -2.64 2.07 1.79
O -3.67 1.83 1.23
O -2.34 3.29 2.29
C -0.12 1.60 1.79
N 0.70 0.39 1.78
C 1.41 0.18 2.97
F 2.21 -0.90 2.84
F 0.60 -0.11 4.05
H -0.26 -2.47 -2.44
H 0.19 -1.72 -3.96
H -1.02 -0.95 -2.92
H 0.35 1.17 -3.04
H 2.04 1.17 -2.53
H 1.58 0.36 -4.04
H 2.64 -1.77 -3.25
H 2.17 -2.50 -1.72
H 3.11 -1.00 -1.73
H 1.29 0.31 -0.52
H -0.33 -2.09 -0.30
H 1.32 -1.93 0.32
H -0.13 -1.52 2.15
H -2.29 -0.92 1.66
H -1.86 1.01 -0.63
H -1.60 0.84 3.12
H -3.10 3.85 2.11
H 0.23 2.31 2.53
H -0.07 2.07 0.80
H 2.00 1.05 3.25

Rotational constants (GHz): 0.444, 0.294, 0.211